## Computed conformers of CN(CCC#N)C(=O)Cc1ccncc1 (isolated molecules, atoms numbered as in the SMILES, hydrogens last, from a machine-learned potential, ±0.4 kJ/mol)

conformer: shape | energy above the lowest (kJ/mol)
1: C1-N2-C3-C4 107°; N2-C3-C4-C5 -60°; C1-N2-C7-O8 178°; N2-C7-C9-C10 73°; C7-C9-C10-C11 -134° | 0.0
2: C1-N2-C3-C4 104°; N2-C3-C4-C5 -57°; C1-N2-C7-O8 -176°; N2-C7-C9-C10 -68°; C7-C9-C10-C11 149° | 0.4
3: C1-N2-C3-C4 72°; N2-C3-C4-C5 176°; C1-N2-C7-O8 2°; N2-C7-C9-C10 76°; C7-C9-C10-C11 -127° | 4.5
4: C1-N2-C3-C4 88°; N2-C3-C4-C5 -176°; C1-N2-C7-O8 -168°; N2-C7-C9-C10 -78°; C7-C9-C10-C11 132° | 5.8